Deprotonation enthalpies, calculated (gas phase, 298.15 K, ±2 kJ/mol):

**C#CN1CCN(C(C)=O)CC1**

| ion formed | atom | deprotonation enthalpy (kJ/mol) |
| --- | --- | --- |
| C#CN1CCN(C([CH2-])=O)CC1 | C | 1546 |
| [C-]#CN1CCN(C(C)=O)CC1 | C | 1569 |

**C#CN1CCN(C(C)C)CC1**

| ion formed | atom | deprotonation enthalpy (kJ/mol) |
| --- | --- | --- |
| [C-]#CN1CCN(C(C)C)CC1 | C | 1592 |

**C#CN1CCN(C(N)=O)CC1**

| ion formed | atom | deprotonation enthalpy (kJ/mol) |
| --- | --- | --- |
| C#CN1CCN(C([NH-])=O)CC1 | N | 1480 |
| [C-]#CN1CCN(C(N)=O)CC1 | C | 1574 |

**C#CN1CCN(CC)CC1**

| ion formed | atom | deprotonation enthalpy (kJ/mol) |
| --- | --- | --- |
| [C-]#CN1CCN(CC)CC1 | C | 1592 |

**C#CN1CCN(CN)CC1**

| ion formed | atom | deprotonation enthalpy (kJ/mol) |
| --- | --- | --- |
| [C-]#CN1CCN(CN)CC1 | C | 1589 |
| C#CN1CCN(C[NH-])CC1 | N | 1611 |

**C#CN1CCN(Cc2ccccc2)CC1**

| ion formed | atom | deprotonation enthalpy (kJ/mol) |
| --- | --- | --- |
| [C-]#CN1CCN(Cc2ccccc2)CC1 | C | 1590 |

**C#CN1CCN(F)CC1**

| ion formed | atom | deprotonation enthalpy (kJ/mol) |
| --- | --- | --- |
| [C-]#CN1CCN(F)CC1 | C | 1570 |

**C#CN1CCN(N)CC1**

| ion formed | atom | deprotonation enthalpy (kJ/mol) |
| --- | --- | --- |
| [C-]#CN1CCN(N)CC1 | C | 1587 |
| C#CN1CCN([NH-])CC1 | N | 1613 |